Isomers (computed, isolated molecules, 298.15 K):

**C4H6F4N2 (±0.2 kcal/mol)**

isomer                             enthalpy above the lowest of these (kcal/mol)
NN[C@@H]1[C@H](F)[C@H]1C(F)(F)F    0.0
NN[C@@H]1[C@@H](F)[C@@H]1C(F)(F)F  0.4
NN[C@@H]1[C@@H](F)[C@H]1C(F)(F)F   0.5
NN[C@@H]1[C@H](F)[C@@H]1C(F)(F)F   3.8

**C5H10ClNS (±0.18 kcal/mol)**

isomer                 enthalpy above the lowest of these (kcal/mol)
CS[C@@H]1NCC[C@H]1Cl   0.0
CS[C@@H]1NCC[C@@H]1Cl  1.8

**C11H12F3N5O2 (±0.9 kcal/mol)**

isomer                                     enthalpy above the lowest of these (kcal/mol)
CN[C@@H](OC(F)(F)F)c1nc(C)cc(Cc2cnon2)n1   0.0
O/C=C\[C@@H](CCn1cc(C(F)(F)F)nn1)Nc1ccon1  21.1

**C7H12O2 (±0.19 kcal/mol)**

isomer            enthalpy above the lowest of these (kcal/mol)
O/C=C(\CCO)C1CC1  0.0
O/C=C(/CCO)C1CC1  0.4